**Computed deprotonation enthalpies (isolated molecules, 298.15 K, ±0.5 kcal/mol)**

**C#CC(O)C(=O)OC[N+](=O)[O-]**

ion formed,atom,deprotonation enthalpy (kcal/mol)
C#C[C-](O)C(=O)OC[N+](=O)[O-],C,337.8
C#CC(O)C(=O)O[CH-][N+](=O)[O-],C,342.9
C#CC([O-])C(=O)OC[N+](=O)[O-],O,347.0
[C-]#CC(O)C(=O)OC[N+](=O)[O-],C,359.8

**NC(=O)C(=C=O)CCO**

ion formed,atom,deprotonation enthalpy (kcal/mol)
[NH-]C(=O)C(=C=O)CCO,N,347.9

**CN(Cc1ccccc1)C(=O)Cc1ccccc1**

ion formed,atom,deprotonation enthalpy (kcal/mol)
CN(Cc1ccccc1)C(=O)[CH-]c1ccccc1,C,355.0